**Computed reaction enthalpies from bond strengths (gas phase, 298.15 K, bond dissociation enthalpies in kJ/mol, ±2 kJ/mol)**

N#Cc1cc(-c2ccccc2)on1 + CCl → CC#N + Clc1cc(-c2ccccc2)on1; broken C-C in N#Cc1cc(-c2ccccc2)on1 558, C-Cl in CCl 350; formed C-C in CC#N 512, C-Cl in Clc1cc(-c2ccccc2)on1 411; ΔH 908 - 923 = -15 kJ/mol

C=Cc1ccc([N+](=O)[O-])cc1 + BrBr → Br + O=[N+]([O-])c1ccc(C=CBr)cc1; broken H-C in C=Cc1ccc([N+](=O)[O-])cc1 464, Br-Br in BrBr 192; formed H-Br in Br 365, C-Br in O=[N+]([O-])c1ccc(C=CBr)cc1 332; ΔH 656 - 697 = -41 kJ/mol

CC(=O)CN(C)C(=O)CS + C → CN(C)C(=O)CS + CC(C)=O; broken N-C in CC(=O)CN(C)C(=O)CS 352, C-H in C 438; formed N-C in CN(C)C(=O)CS 370, C-H in CC(C)=O 403; ΔH 790 - 773 = 17 kJ/mol